Computed conformers of Nc1ccc(CO[SiH2]B(O)O)cc1 (gas phase, atoms numbered as in the SMILES, hydrogens last, ±0.4 kJ/mol):

{"conformer": "1", "shape": "H14-N1-C2-C3 -157°; C4-C5-C6-O7 74°; C5-C6-O7-Si8 68°; C6-O7-Si8-B9 -86°; O7-Si8-B9-O10 -166°", "delta_e_kj_per_mol": 0.00}
{"conformer": "2", "shape": "H14-N1-C2-C3 -25°; C4-C5-C6-O7 -107°; C5-C6-O7-Si8 66°; C6-O7-Si8-B9 -91°; O7-Si8-B9-O10 30°", "delta_e_kj_per_mol": 10.69}
{"conformer": "3", "shape": "H14-N1-C2-C3 157°; C4-C5-C6-O7 107°; C5-C6-O7-Si8 -53°; C6-O7-Si8-B9 -169°; O7-Si8-B9-O10 -178°; hydrogen bond O11-H···O7 2.29 Å", "delta_e_kj_per_mol": 12.15}
{"conformer": "4", "shape": "H14-N1-C2-C3 -28°; C4-C5-C6-O7 -98°; C5-C6-O7-Si8 60°; C6-O7-Si8-B9 -69°; O7-Si8-B9-O10 140°", "delta_e_kj_per_mol": 22.44}
{"conformer": "5", "shape": "H14-N1-C2-C3 26°; C4-C5-C6-O7 109°; C5-C6-O7-Si8 -50°; C6-O7-Si8-B9 72°; O7-Si8-B9-O10 -121°", "delta_e_kj_per_mol": 22.89}